**Computed bond dissociation enthalpies of COC1CCC(=O)C(Br)C1 (isolated molecules, 298.15 K, machine-learned potential, ±2 kJ/mol)**

bond	radicals formed	bond dissociation enthalpy (kJ/mol)
C-O	methyl radical, [CH3] + [O]C1CCC(=O)C(Br)C1	352
C-O	methoxy radical, C[O] + O=C1CC[CH]CC1Br	361
C-Br	COC1C[CH]C(=O)CC1 + bromine atom, [Br]	254
C-H	[CH2]OC1CCC(=O)C(Br)C1 + hydrogen atom, [H]	400
C-H	CO[C]1CCC(=O)C(Br)C1 + hydrogen atom, [H]	400
C-H	COC1[CH]CC(=O)C(Br)C1 + hydrogen atom, [H]	417
C-H	COC1C[CH]C(=O)C(Br)C1 + hydrogen atom, [H]	383
C-H	COC1CCC(=O)[C](Br)C1 + hydrogen atom, [H]	371
C-H	COC1[CH]C(Br)C(=O)CC1 + hydrogen atom, [H]	402